Isomers, computed (isolated molecules, 298.15 K):

**C4H8F3NO2S2 (±0.02 eV)**

isomer	relative enthalpy (eV)
CSCS(=O)(=O)NCC(F)(F)F	0.000
CSCNS(=O)(=O)CC(F)(F)F	0.172

**C8H7FN2O2 (±0.01 eV)**

isomer	relative enthalpy (eV)
O=C(Cc1ccncc1)O/N=C\F	0.000
O=C(Cc1ccncc1)O/N=C/F	0.063